Computed positions (Å), relaxed molecules. Atoms in the order of the SMILES, hydrogens last

{"atoms": ["C", "C", "C", "C", "C", "N", "N", "C", "C", "C", "C", "C", "C", "Cl", "C", "C", "H", "H", "H", "H", "H", "H", "H", "H", "H", "H", "H", "H", "H"],
 "positions": [[3.052, 0.052, -0.962], [2.503, 1.157, -0.465], [1.276, 1.812, -1.039], [1.612, 3.179, -1.655], [2.065, 4.12, -0.63], [2.394, 4.823, 0.227], [0.212, 1.999, -0.073], [-0.497, 0.918, 0.42], [-0.467, -0.346, -0.039], [-1.33, -1.414, 0.466], [-0.933, -2.746, 0.302], [-1.702, -3.799, 0.78], [-2.893, -3.522, 1.436], [-3.863, -4.825, 2.039], [-3.323, -2.212, 1.602], [-2.549, -1.172, 1.11], [2.625, -0.449, -1.822], [3.939, -0.382, -0.527], [2.939, 1.645, 0.401], [0.883, 1.19, -1.846], [2.398, 3.064, -2.401], [0.726, 3.591, -2.135], [0.395, 2.72, 0.608], [-1.159, 1.184, 1.234], [0.255, -0.631, -0.792], [0.001, -2.96, -0.199], [-1.382, -4.822, 0.652], [-4.263, -2.014, 2.096], [-2.914, -0.159, 1.212]]}

Bonds of each atom but hydrogen, with their lengths:
C1: C2 1.330, H17 1.083, H18 1.079
C2: C1 1.330, C3 1.505, H19 1.085
C3: C2 1.505, C4 1.537, N7 1.449, H20 1.092
C4: C3 1.537, C5 1.463, H21 1.090, H22 1.089
C5: C4 1.463, N6 1.156
N6: C5 1.156
N7: C3 1.449, C8 1.384, H23 1.009
C8: N7 1.384, C9 1.345, H24 1.082
C9: C8 1.345, C10 1.463, H25 1.081
C10: C9 1.463, C11 1.400, C16 1.400
C11: C10 1.400, C12 1.389, H26 1.081
C12: C11 1.389, C13 1.388, H27 1.079
C13: C12 1.388, Cl14 1.733, C15 1.389
Cl14: C13 1.733
C15: C13 1.389, C16 1.387, H28 1.080
C16: C10 1.400, C15 1.387, H29 1.082

Double bonds: C1=C2, C8=C9
Triple bond: C5#N6
Aromatic bonds: C10:C11, C10:C16, C11:C12, C12:C13, C13:C15, C15:C16

C3 [C@H]: H20, C4, N7 anticlockwise seen from C2
C8=C9 E: N7 and C10 on opposite sides

SMILES: C=C[C@H](CC#N)N/C=C/c1ccc(Cl)cc1


{"atoms": ["C", "C", "C", "C", "C", "C", "C", "N", "C", "C", "C", "H", "H", "H", "H", "H", "H", "H", "H", "H", "H", "H", "H", "H"],
 "positions": [[-3.503, 0.773, -0.805], [-2.556, 1.66, -0.486], [-1.183, 1.365, -0.052], [-0.397, 2.408, 0.437], [0.901, 2.15, 0.855], [1.431, 0.871, 0.796], [0.654, -0.201, 0.314], [1.159, -1.496, 0.29], [2.594, -1.66, 0.383], [0.47, -2.467, -0.533], [-0.647, 0.077, -0.122], [-3.334, -0.294, -0.765], [-4.485, 1.102, -1.111], [-2.804, 2.715, -0.528], [-0.802, 3.409, 0.484], [1.518, 2.957, 1.226], [2.446, 0.711, 1.121], [3.134, -1.155, -0.427], [2.826, -2.721, 0.344], [2.965, -1.279, 1.333], [0.995, -3.416, -0.463], [-0.545, -2.625, -0.175], [0.422, -2.17, -1.588], [-1.256, -0.713, -0.531]]}

Bonds of each atom but hydrogen, with their lengths:
C1: C2 1.336, H12 1.081, H13 1.080
C2: C1 1.336, C3 1.470, H14 1.085
C3: C2 1.470, C4 1.395, C11 1.397
C4: C3 1.395, C5 1.388, H15 1.081
C5: C4 1.388, C6 1.386, H16 1.081
C6: C5 1.386, C7 1.409, H17 1.078
C7: C6 1.409, N8 1.390, C11 1.400
N8: C7 1.390, C9 1.447, C10 1.447
C9: N8 1.447, H18 1.097, H19 1.087, H20 1.089
C10: N8 1.447, H21 1.087, H22 1.088, H23 1.097
C11: C3 1.397, C7 1.400, H24 1.078

Double bond: C1=C2
Aromatic bonds: C3:C4, C3:C11, C4:C5, C5:C6, C6:C7, C7:C11

SMILES: C=Cc1cccc(N(C)C)c1


{"atoms": ["C", "C", "C", "C", "C", "C", "C", "B", "O", "O", "C", "C", "H", "H", "H", "H", "H", "H", "H", "H", "H", "H", "H", "H", "H"],
 "positions": [[-0.199, -0.382, 3.128], [-0.654, -1.155, 1.892], [-2.174, -1.305, 1.877], [-0.153, -0.51, 0.622], [-0.535, 0.789, 0.275], [-0.072, 1.376, -0.894], [0.79, 0.69, -1.758], [1.306, 1.351, -3.068], [0.888, 2.622, -3.36], [2.152, 0.629, -3.868], [1.17, -0.608, -1.406], [0.705, -1.197, -0.235], [-0.619, 0.625, 3.13], [-0.53, -0.884, 4.037], [0.886, -0.293, 3.159], [-0.216, -2.156, 1.939], [-2.658, -0.328, 1.838], [-2.517, -1.812, 2.78], [-2.504, -1.878, 1.012], [-1.2, 1.345, 0.923], [-0.381, 2.382, -1.147], [1.235, 2.989, -4.172], [2.435, 1.072, -4.667], [1.836, -1.158, -2.057], [1.011, -2.205, 0.019]]}

Bonds of each atom but hydrogen, with their lengths:
C1: C2 1.527, H13 1.091, H14 1.090, H15 1.089
C2: C1 1.527, C3 1.527, C4 1.510, H16 1.094
C3: C2 1.527, H17 1.091, H18 1.091, H19 1.089
C4: C2 1.510, C5 1.398, C12 1.394
C5: C4 1.398, C6 1.388, H20 1.082
C6: C5 1.388, C7 1.400, H21 1.082
C7: C6 1.400, B8 1.555, C11 1.398
B8: C7 1.555, O9 1.369, O10 1.370
O9: B8 1.369, H22 0.956
O10: B8 1.370, H23 0.956
C11: C7 1.398, C12 1.391, H24 1.082
C12: C4 1.394, C11 1.391, H25 1.084

Aromatic bonds: C4:C5, C4:C12, C5:C6, C6:C7, C7:C11, C11:C12

SMILES: CC(C)c1ccc(B(O)O)cc1